Electron affinities of radicals, calculated (gas phase, 298.15 K, ±2 kJ/mol)

radical,anion,electron affinity (kJ/mol)
[CH2]C(=O)OCC(C)OC,[CH2-]C(=O)OCC(C)OC,183.8
[O]CC1C=CCOO1,[O-]CC1C=CCOO1,218.0
COC(=O)CO[O],COC(=O)CO[O-],170.4
[NH]Cc1nc(C=O)co1,[NH-]Cc1nc(C=O)co1,138.7